# Calculated geometry (gas phase, Å, at the energy minimum)

43
C16H21N5O
H 1.5544 6.2592 -0.9359
H -1.3361 -4.3478 4.8960
H 1.1085 -3.7045 -1.1117
H 1.7924 0.0717 -2.1457
H -0.5019 -3.0214 -0.8600
C 0.4124 -1.8491 3.8159
O 1.0962 -1.9144 -0.1918
C 0.5579 -2.2057 -2.5585
C 0.2185 -0.8910 0.2465
H 1.2508 -0.3517 1.9436
H -0.1449 -0.5584 -3.7231
H -0.6843 1.4337 0.9971
C 1.1177 5.2861 -0.7581
H -0.8087 -1.2047 0.0577
H 0.0446 -2.9036 -3.2250
N -0.0211 -2.7610 4.6647
C -1.4549 -3.4988 2.9225
N -1.0171 -2.5795 2.0519
C -0.9707 -3.5960 4.2118
H 0.5223 1.2365 -2.4295
N 1.3439 4.7239 0.4328
C 0.5269 0.4351 -0.4452
H 1.5957 -2.1452 -2.8945
H -2.2163 -4.1782 2.5634
H -1.1024 -0.8499 -2.2951
H 0.9581 3.0605 1.5832
H 0.1719 5.1302 -2.6842
C -1.8816 1.3046 -0.7690
H 1.4781 0.7819 -0.0232
C -0.0753 -0.8203 -2.6661
H -2.3074 0.3340 -0.5173
C -0.5350 1.5048 -0.0829
H -2.5828 2.0719 -0.4428
N -0.2000 3.4564 -1.5343
C 0.7934 3.5292 0.6201
N 0.3593 -0.7361 1.6695
H 1.1779 -1.1653 4.1645
C 0.3514 4.6579 -1.7274
C -0.0861 -1.7470 2.5012
C 0.0234 2.8793 -0.3522
C 0.5252 -2.7860 -1.1584
H -1.7907 1.3834 -1.8495
C 0.7364 0.2752 -1.9609

Structure: C[C@H](c1cnccn1)[C@@H]1CCCCO[C@H]1Nc1cnccn1

27
C12H11ClN2O
C -2.0500 2.7473 0.2579
C 1.8633 0.0069 0.1021
C 0.4826 2.4997 1.0043
C -0.1774 1.4471 0.3637
H 0.9652 -4.4901 -1.8570
C 1.5507 -4.6354 -0.9483
H -3.7885 3.9030 -0.1798
C 0.2706 -2.2046 -0.4505
C -0.3086 -0.9652 -0.2002
H 3.5261 -1.3337 -0.1460
N -1.4564 1.5855 -0.0091
H 1.5025 2.4111 1.3441
O 2.3265 -3.4883 -0.6527
H 2.5004 0.8592 0.2919
C 1.6576 -2.3326 -0.4240
H 0.2336 4.5192 1.6932
H -1.3831 -0.8577 -0.2195
C 0.4707 0.1536 0.0839
C -0.2268 3.6672 1.2099
Cl -4.5122 2.0813 1.1153
H 2.2593 -5.4424 -1.0988
H 0.8847 -4.8841 -0.1211
H -3.6845 2.3449 -1.0625
H -0.3642 -3.0516 -0.6583
C -3.4916 2.8624 -0.1297
C 2.4523 -1.2167 -0.1497
N -1.5030 3.8139 0.8408

Structure: COc1ccc(-c2ccnc(CCl)n2)cc1